**Bond dissociation enthalpies of CC(=O)c1ccc([N+](=O)[O-])[nH]1, computed (isolated molecules, 298.15 K, machine-learned potential, ±0.5 kcal/mol)**

bond: radicals formed | bond dissociation enthalpy (kcal/mol)
C-H: CC(=O)c1c[c]c([N+](=O)[O-])[nH]1 + hydrogen atom ([H]) | 121.6
C-H: CC(=O)c1[c]cc([N+](=O)[O-])[nH]1 + hydrogen atom ([H]) | 119.9
C-C: acetyl radical (C[C]=O) + O=[N+]([O-])c1cc[c][nH]1 | 108.3
N-H: CC(=O)C1=CC=C([N+](=O)[O-])[N]1 + hydrogen atom ([H]) | 101.2
C-H: [CH2]C(=O)c1ccc([N+](=O)[O-])[nH]1 + hydrogen atom ([H]) | 96.3
C-C: methyl radical ([CH3]) + O=[C]c1ccc([N+](=O)[O-])[nH]1 | 88.4
C-N: CC(=O)c1cc[c][nH]1 + O=[N+][O-] | 78.2